Conformers, calculated (isolated molecules, atoms numbered as in the SMILES, hydrogens last, ±0.1 kcal/mol):

COC[C@@H](O)[C@H](O)C[S@](C)=O:

conformer	shape	relative energy (kcal/mol)
1	C1-O2-C3-C4 179°; O2-C3-C4-O5 176°; C3-C4-O5-H18 -163°; C3-C4-C6-O7 -77°; C4-C6-O7-H20 -22°; hydrogen bond O5-H···O11 1.74 Å; hydrogen bond O7-H···O5 2.01 Å	0.00
2	C1-O2-C3-C4 92°; O2-C3-C4-O5 -66°; C3-C4-O5-H18 -166°; C3-C4-C6-O7 -67°; C4-C6-O7-H20 40°; hydrogen bond O5-H···O11 1.72 Å; hydrogen bond O7-H···O2 1.89 Å	0.06
3	C1-O2-C3-C4 179°; O2-C3-C4-O5 174°; C3-C4-O5-H18 80°; C3-C4-C6-O7 -69°; C4-C6-O7-H20 -172°; hydrogen bond O5-H···O7 2.15 Å; hydrogen bond O7-H···O11 1.84 Å	0.06
4	C1-O2-C3-C4 179°; O2-C3-C4-O5 57°; C3-C4-O5-H18 -46°; C3-C4-C6-O7 59°; C4-C6-O7-H20 178°; hydrogen bond O5-H···O2 2.23 Å; hydrogen bond O7-H···O11 1.93 Å	0.63
5	C1-O2-C3-C4 80°; O2-C3-C4-O5 -83°; C3-C4-O5-H18 169°; C3-C4-C6-O7 -179°; C4-C6-O7-H20 177°; hydrogen bond O5-H···O7 2.17 Å; hydrogen bond O7-H···O11 1.91 Å	0.86

COCCC(=O)[C@@H](O)N(C)C:

conformer	shape	relative energy (kcal/mol)
1	C1-O2-C3-C4 -179°; O2-C3-C4-C5 61°; C3-C4-C5-O6 69°; C4-C5-C7-O8 175°; C5-C7-O8-H20 5°; hydrogen bond O8-H···O6 2.00 Å	0.00
2	C1-O2-C3-C4 -72°; O2-C3-C4-C5 -63°; C3-C4-C5-O6 -45°; C4-C5-C7-O8 173°; C5-C7-O8-H20 9°; hydrogen bond O8-H···O6 2.00 Å	0.58
3	C1-O2-C3-C4 -75°; O2-C3-C4-C5 -174°; C3-C4-C5-O6 126°; C4-C5-C7-O8 -177°; C5-C7-O8-H20 1°; hydrogen bond O8-H···O6 1.98 Å	2.49
4	C1-O2-C3-C4 -75°; O2-C3-C4-C5 -178°; C3-C4-C5-O6 94°; C4-C5-C7-O8 178°; C5-C7-O8-H20 3°; hydrogen bond O8-H···O6 1.98 Å	2.77

COc1c(N)sc(NN)c1NO:

conformer	shape	relative energy (kcal/mol)
1	C1-O2-C3-C4 -96°; C3-C4-N5-H16 -24°; S6-C7-N8-N9 71°; C7-N8-N9-H19 82°; C7-C10-N11-O12 -37°	0.00
2	C1-O2-C3-C4 -90°; C3-C4-N5-H16 -145°; S6-C7-N8-N9 -77°; C7-N8-N9-H19 35°; C7-C10-N11-O12 54°	0.50
3	C1-O2-C3-C4 -97°; C3-C4-N5-H16 -6°; S6-C7-N8-N9 -37°; C7-N8-N9-H19 86°; C7-C10-N11-O12 -38°; hydrogen bond N8-H···O12 2.20 Å	1.31
4	C1-O2-C3-C4 103°; C3-C4-N5-H16 128°; S6-C7-N8-N9 153°; C7-N8-N9-H19 162°; C7-C10-N11-O12 111°	2.19
5	C1-O2-C3-C4 83°; C3-C4-N5-H16 162°; S6-C7-N8-N9 57°; C7-N8-N9-H19 26°; C7-C10-N11-O12 46°	3.06

CC[C@@]1(F)C[C@@H](Cl)CS[C@H](/N=N/c2ncco2)O1:

conformer	shape	relative energy (kcal/mol)
1	C1-C2-C3-F4 -58°; S9-C10-N11-N12 99°; N11-N12-C13-N14 -179°	0.00
2	C1-C2-C3-F4 -178°; S9-C10-N11-N12 114°; N11-N12-C13-N14 -178°	0.31
3	C1-C2-C3-F4 57°; S9-C10-N11-N12 101°; N11-N12-C13-N14 -178°	0.41
4	C1-C2-C3-F4 59°; S9-C10-N11-N12 97°; N11-N12-C13-N14 -177°	1.26

C=C(S)c1ccncc1C(=O)[C@@H](C#N)O[C@@H](O)F:

conformer	shape	relative energy (kcal/mol)
1	C1-C2-S3-H21 -144°; C1-C2-C4-C5 -127°; C8-C9-C10-O11 42°; C9-C10-C12-C13 28°; C10-C12-O15-C16 85°; hydrogen bond O17-H···O11 1.84 Å	0.00
2	C1-C2-S3-H21 -153°; C1-C2-C4-C5 62°; C8-C9-C10-O11 43°; C9-C10-C12-C13 36°; C10-C12-O15-C16 97°; hydrogen bond O17-H···O11 1.95 Å	0.61
3	C1-C2-S3-H21 -157°; C1-C2-C4-C5 63°; C8-C9-C10-O11 42°; C9-C10-C12-C13 44°; C10-C12-O15-C16 -84°; hydrogen bond O17-H···O11 2.08 Å	2.14
4	C1-C2-S3-H21 11°; C1-C2-C4-C5 63°; C8-C9-C10-O11 41°; C9-C10-C12-C13 48°; C10-C12-O15-C16 82°	3.28
5	C1-C2-S3-H21 -159°; C1-C2-C4-C5 66°; C8-C9-C10-O11 38°; C9-C10-C12-C13 44°; C10-C12-O15-C16 109°	3.86

N#CC/N=C\C=C\[N+](=O)[O-]:

conformer	shape	relative energy (kcal/mol)
1	C2-C3-N4-C5 70°; N4-C5-C6-C7 178°; C6-C7-N8-O9 1°	0.00
2	C2-C3-N4-C5 -180°; N4-C5-C6-C7 180°; C6-C7-N8-O9 0°	0.54
3	C2-C3-N4-C5 95°; N4-C5-C6-C7 -49°; C6-C7-N8-O9 180°	2.20
4	C2-C3-N4-C5 143°; N4-C5-C6-C7 47°; C6-C7-N8-O9 2°	3.37
5	C2-C3-N4-C5 51°; N4-C5-C6-C7 72°; C6-C7-N8-O9 178°	3.71

15
N#CC/N=C\C=C\[N+](=O)[O-] conformer 1, 0.00 kcal/mol
N -2.720 -1.362 0.964
C -2.165 -1.350 -0.049
C -1.440 -1.302 -1.323
N -1.165 0.075 -1.745
C -0.316 0.755 -1.077
C 0.445 0.333 0.100
C 1.318 1.171 0.654
N 2.097 0.772 1.818
O 1.954 -0.356 2.262
O 2.855 1.625 2.263
H -2.057 -1.770 -2.086
H -0.525 -1.890 -1.227
H -0.134 1.767 -1.427
H 0.317 -0.646 0.540
H 1.538 2.177 0.334

15
N#CC/N=C\C=C\[N+](=O)[O-] conformer 2, 0.54 kcal/mol
N 0.133 4.711 -0.033
C 0.121 3.557 -0.086
C 0.123 2.096 -0.200
N -0.335 1.494 1.047
C -0.390 0.221 1.112
C -0.040 -0.736 0.061
C -0.150 -2.044 0.284
N 0.192 -3.005 -0.755
O 0.579 -2.588 -1.836
O 0.060 -4.183 -0.450
H 1.139 1.781 -0.446
H -0.523 1.822 -1.036
H -0.735 -0.199 2.052
H 0.310 -0.409 -0.907
H -0.483 -2.518 1.193

15
N#CC/N=C\C=C\[N+](=O)[O-] conformer 3, 2.20 kcal/mol
N -0.102 2.550 -1.878
C -0.795 1.909 -1.211
C -1.617 1.055 -0.351
N -1.783 -0.260 -0.965
C -0.996 -1.206 -0.635
C 0.142 -1.206 0.305
C 1.120 -0.305 0.309
N 2.225 -0.444 1.257
O 3.087 0.421 1.188
O 2.218 -1.381 2.039
H -2.602 1.506 -0.259
H -1.152 1.022 0.637
H -1.206 -2.171 -1.090
H 0.221 -2.038 0.994
H 1.240 0.548 -0.339

15
N#CC/N=C\C=C\[N+](=O)[O-] conformer 4, 3.37 kcal/mol
N -2.045 1.699 -3.334
C -1.320 1.400 -2.485
C -0.397 0.986 -1.423
N -0.711 1.709 -0.201
C -0.607 1.128 0.928
C -0.176 -0.248 1.245
C 0.909 -0.824 0.739
N 1.293 -2.168 1.160
O 0.580 -2.766 1.948
O 2.331 -2.594 0.670
H 0.613 1.254 -1.739
H -0.444 -0.101 -1.329
H -0.897 1.722 1.791
H -0.740 -0.795 1.990
H 1.612 -0.404 0.040